# Conformers of C=C[C@@H]1CC[C@H]1C(F)F (calculated, gas phase, atoms numbered as in the SMILES, hydrogens last, from a machine-learned potential, ±0.1 kcal/mol)

conformer: shape | energy above the lowest (kcal/mol)
1: C1-C2-C3-C4 -131°; C5-C6-C7-F8 49° | 0.00
2: C1-C2-C3-C4 -10°; C5-C6-C7-F8 52° | 0.29
3: C1-C2-C3-C4 -133°; C5-C6-C7-F8 47° | 1.47
4: C1-C2-C3-C4 -68°; C5-C6-C7-F8 172° | 2.63